# Proton affinities (calculated, gas phase, 298.15 K, machine-learned potential, ±2 kJ/mol)

## C#CCC(O)CC(=O)O

ion formed	atom	proton affinity (kJ/mol)
C#CCC(O)CC(O)=[OH+]	O	848

## C#CCC(O)CC(C)(C)C

ion formed	atom	proton affinity (kJ/mol)
C#CCC([OH2+])CC(C)(C)C	O	827

## C#CCC(O)CC(F)(F)F

ion formed	atom	proton affinity (kJ/mol)
C#CCC([OH2+])CC(F)(F)F	O	785

## C#CCC(O)CN

ion formed	atom	proton affinity (kJ/mol)
C#CCC(O)C[NH3+]	N	938

## C#CCC(O)CNC(C)=O

ion formed	atom	proton affinity (kJ/mol)
C#CCC(O)CNC(C)=[OH+]	O	924

## C#CCC(O)COC

ion formed	atom	proton affinity (kJ/mol)
C#CCC(O)C[OH+]C	O	835
C#CCC([OH2+])COC	O	834